## Conformers of CO[C@@H]1CCO1, calculated (isolated molecules, atoms numbered as in the SMILES, hydrogens last, ±0.004 eV)

| conformer | shape | energy above the lowest (eV) |
| --- | --- | --- |
| 1 | C1-O2-C3-C4 172° | 0.000 |
| 2 | C1-O2-C3-C4 54° | 0.053 |
| 3 | C1-O2-C3-C4 -84° | 0.132 |